Computed bonds broken and formed (gas phase, 298.15 K, bond dissociation enthalpies in kJ/mol, ±3 kJ/mol)

C=C(C=COC(C)=O)c1ccccc1 + hydrogen peroxide (OO) -> C=C(O)C=COC(C)=O + phenol (Oc1ccccc1): ΔH -243.5 kJ/mol
  broken: C-C in C=C(C=COC(C)=O)c1ccccc1 438.8, O-O in hydrogen peroxide (OO) 209.5
  formed: C-O in C=C(O)C=COC(C)=O 425.9, C-O in phenol (Oc1ccccc1) 465.9